# Computed isomers (gas phase, 298.15 K, ±1.1 kJ/mol)

## C15H20

isomer: enthalpy above the lowest of these (kJ/mol)
CC(C)(C)/C(=C/c1ccccc1)C1CC1: 0
CC(C)(C)/C(=C\c1ccccc1)C1CC1: 12

## C17H18N4O

N#C[C@@H]1CC[C@H]2C[C@@]2(C(=O)[C@@H](C#N)CNc2cccnc2)C1: 0
N#C[C@@H]1CC[C@@H]2C[C@]2(C(=O)[C@H](C#N)CNc2cccnc2)C1: 14
N#C[C@@H]1CC[C@@H]2C[C@]2(C(=O)[C@@H](C#N)CNc2cccnc2)C1: 16

## C12H14O3

O=C1OC[C@@H](CCO)[C@@H]1c1ccccc1: 0
O=C1OC[C@@H](CCO)[C@H]1c1ccccc1: 7

## C13H22ClN3OS

CNCC[C@@H]1C[C@@H](C#N)[C@]2(Cl)[C@H](NS[C@@H]2OC)[C@H]1C: 0
CNCC[C@@H]1C[C@@H](C#N)[C@@]2(Cl)[C@H](NS[C@@H]2OC)[C@H]1C: 10
CNCC[C@@H]1C[C@@H](C#N)[C@@]2(Cl)[C@H](NS[C@@H]2OC)[C@@H]1C: 16
CNCC[C@@H]1C[C@@H](C#N)[C@]2(Cl)[C@@H](OC)SN[C@H]2[C@@H]1C: 22